**Reaction thermochemistry, calculated (gas phase, 298.15 K, ±0.4 kcal/mol)**

reaction: heat of reaction (kcal/mol)
- isobutene, C=C(C)C + methane, C -> propene, C=CC + ethane, CC: 6.3